Computed positions (Å), a relaxed molecule. Atoms in the order of the SMILES, hydrogens last

OB(O)c1ccnc(-c2ccc(F)cc2)n1

atom,x (Å),y (Å),z (Å)
O1,2.186,-1.680,-3.895
B2,1.573,-1.716,-2.686
O3,1.350,-2.880,-2.032
C4,1.106,-0.364,-2.019
C5,1.294,0.894,-2.577
C6,0.828,1.981,-1.852
N7,0.219,1.850,-0.676
C8,0.072,0.602,-0.208
C9,-0.613,0.446,1.093
C10,-0.881,-0.824,1.608
C11,-1.528,-0.974,2.827
C12,-1.899,0.164,3.521
F13,-2.522,0.026,4.701
C14,-1.651,1.437,3.041
C15,-1.006,1.573,1.820
N16,0.493,-0.505,-0.829
H17,2.428,-2.556,-4.205
H18,0.908,-2.684,-1.197
H19,1.782,1.011,-3.533
H20,0.941,2.993,-2.220
H21,-0.581,-1.694,1.045
H22,-1.744,-1.948,3.239
H23,-1.958,2.295,3.620
H24,-0.798,2.552,1.417